## Calculated enthalpies of isomers (isolated molecules, 298.15 K)

### C10H13N2O2P (±1 kJ/mol)

isomer	relative enthalpy (kJ/mol)
CP(C)C/N=C/c1ccc([N+](=O)[O-])cc1	0
CP(C)C/N=C\c1ccc([N+](=O)[O-])cc1	26

### C12H13FN4O2 (±3 kJ/mol)

isomer	relative enthalpy (kJ/mol)
CCc1noc(NN)c1NC(=O)c1ccccc1F	0
NC[C@@H]1CC[C@H](C#Cc2nc(F)cc([N+](=O)[O-])n2)C1	269